Calculated positions (Å), a molecule relaxed and distorted. Atoms in the order of the SMILES, hydrogens last

CN(C)[C@H]1NC(=O)[C@@H]1c1ccc(Cl)cc1

Relaxed:
atom,x (Å),y (Å),z (Å)
C1,0.798,2.988,0.472
N2,0.048,2.181,-0.478
C3,-0.040,2.865,-1.759
C4,0.527,0.845,-0.636
N5,1.989,0.625,-0.795
C6,2.073,-0.302,0.209
O7,2.962,-1.023,0.579
C8,0.604,-0.075,0.612
C9,-0.302,-1.270,0.634
C10,0.183,-2.541,0.936
C11,-0.674,-3.635,0.967
C12,-2.022,-3.451,0.693
Cl13,-3.094,-4.812,0.728
C14,-2.528,-2.193,0.391
C15,-1.662,-1.107,0.366
H16,1.821,3.190,0.135
H17,0.848,2.499,1.440
H18,0.283,3.937,0.602
H19,-0.639,2.276,-2.451
H20,0.946,3.045,-2.210
H21,-0.526,3.829,-1.620
H22,-0.040,0.378,-1.442
H23,2.611,0.757,-1.575
H24,0.527,0.486,1.542
H25,1.236,-2.673,1.144
H26,-0.303,-4.622,1.198
H27,-3.580,-2.072,0.183
H28,-2.047,-0.122,0.136

10.2 kcal/mol higher:
atom,x (Å),y (Å),z (Å)
C1,0.787,2.992,0.485
N2,0.037,2.172,-0.482
C3,-0.051,2.883,-1.767
C4,0.528,0.852,-0.661
N5,1.981,0.628,-0.838
C6,2.054,-0.306,0.203
O7,2.931,-1.032,0.563
C8,0.595,-0.051,0.630
C9,-0.334,-1.236,0.623
C10,0.188,-2.568,0.973
C11,-0.655,-3.696,0.949
C12,-2.001,-3.446,0.699
Cl13,-3.085,-4.816,0.737
C14,-2.517,-2.207,0.392
C15,-1.677,-1.082,0.359
H16,1.825,3.200,0.118
H17,0.880,2.496,1.422
H18,0.276,3.932,0.608
H19,-0.649,2.274,-2.415
H20,0.969,3.025,-2.200
H21,-0.572,3.809,-1.587
H22,-0.065,0.351,-1.419
H23,2.596,0.778,-1.587
H24,0.470,0.477,1.566
H25,1.203,-2.697,1.139
H26,-0.316,-4.634,1.210
H27,-3.574,-2.047,0.184
H28,-2.101,-0.083,0.141